**Calculated bond strengths (gas phase, 298.15 K, some bonds left out, ±0.5 kcal/mol)**

**OCSCBr**

bond: radicals formed; bond dissociation enthalpy (kcal/mol)
- O-H: [O]CSCBr + [H] (hydrogen atom); 105.6
- C-H: OCS[CH]Br + [H] (hydrogen atom); 93.9
- C-H: O[CH]SCBr + [H] (hydrogen atom); 92.4
- C-O: [OH] (hydroxyl radical) + [CH2]SCBr; 89.3
- C-S: [CH2]O + [S]CBr; 73.9
- C-S: OC[S] + [CH2]Br; 73.4
- C-Br: [CH2]SCO + [Br] (bromine atom); 63.5

**COC1CC=CCC1**

- C-H: COC1CC=[C]CC1 + [H] (hydrogen atom); 110.0
- C-H: COC1C[C]=CCC1 + [H] (hydrogen atom); 109.3
- C-H: COC1[CH]CC=CC1 + [H] (hydrogen atom); 99.7
- C-H: [CH2]OC1CC=CCC1 + [H] (hydrogen atom); 95.2
- C-H: CO[C]1CC=CCC1 + [H] (hydrogen atom); 95.1
- C-O: C[O] (methoxy radical) + [CH]1CC=CCC1; 86.4
- C-H: COC1[CH]C=CCC1 + [H] (hydrogen atom); 85.4
- C-H: COC1C[CH]C=CC1 + [H] (hydrogen atom); 84.0
- C-O: [CH3] (methyl radical) + [O]C1CC=CCC1; 83.6

**NC=CC(=O)CCF**

- C-H: NC=[C]C(=O)CCF + [H] (hydrogen atom); 115.6
- C-F: [CH2]CC(=O)C=CN + [F] (fluorine atom); 112.6
- C-N: [NH2] (amino radical) + [CH]=CC(=O)CCF; 112.2
- C-H: N[C]=CC(=O)CCF + [H] (hydrogen atom); 109.4
- C-C: [CH]=CN + O=[C]CCF; 108.1
- C-H: NC=CC(=O)C[CH]F + [H] (hydrogen atom); 100.1
- N-H: [NH]C=CC(=O)CCF + [H] (hydrogen atom); 96.2
- C-H: NC=CC(=O)[CH]CF + [H] (hydrogen atom); 93.0
- C-C: NC=C[C]=O + [CH2]CF; 86.4
- C-C: [CH2]C(=O)C=CN + [CH2]F; 85.9

**NC(CCO)C(=O)O**

- C-O: NC([C]=O)CCO + [OH] (hydroxyl radical); 109.0
- O-H: NC(CC[O])C(=O)O + [H] (hydrogen atom); 106.4
- N-H: [NH]C(CCO)C(=O)O + [H] (hydrogen atom); 101.9
- C-H: NC([CH]CO)C(=O)O + [H] (hydrogen atom); 100.7
- C-O: [CH2]CC(N)C(=O)O + [OH] (hydroxyl radical); 96.5
- C-H: NC(C[CH]O)C(=O)O + [H] (hydrogen atom); 94.1
- C-C: [CH2]C(N)C(=O)O + [CH2]O; 89.9
- C-C: N[CH]CCO + O=[C]O; 87.3
- C-N: [NH2] (amino radical) + O=C(O)[CH]CCO; 81.8
- C-H: N[C](CCO)C(=O)O + [H] (hydrogen atom); 79.5
- C-C: N[CH]C(=O)O + [CH2]CO; 73.0

**O=[N+]([O-])C1CCCCS1**

- C-H: O=[N+]([O-])C1C[CH]CCS1 + [H] (hydrogen atom); 99.5
- C-H: O=[N+]([O-])C1[CH]CCCS1 + [H] (hydrogen atom); 98.9
- C-H: O=[N+]([O-])C1CC[CH]CS1 + [H] (hydrogen atom); 98.8
- C-H: O=[N+]([O-])C1CCC[CH]S1 + [H] (hydrogen atom); 96.7
- C-N: O=[N+][O-] + [CH]1CCCCS1; 54.2

**N#CCNCS**

- C-C: [C]#N + [CH2]NCS; 110.7
- N-H: N#CC[N]CS + [H] (hydrogen atom); 96.9
- C-H: N#CCN[CH]S + [H] (hydrogen atom); 91.8
- S-H: N#CCNC[S] + [H] (hydrogen atom); 87.2
- C-H: N#C[CH]NCS + [H] (hydrogen atom); 82.3
- C-N: N#CC[NH] + [CH2]S; 79.8
- C-N: [CH2]C#N + [NH]CS; 74.5
- C-S: [CH2]NCC#N + [SH] (sulfanyl radical); 69.4